**Calculated conformers of O=C(OC1(C(F)F)CCCOCCC1)C(F)(F)n1cnnn1 (isolated molecules, atoms numbered as in the SMILES, hydrogens last, ±0.1 kcal/mol)**

{"conformer": "1", "shape": "O1-C2-O3-C4 -6°; C2-O3-C4-C5 -176°; O3-C4-C5-F6 62°; O1-C2-C15-F16 -121°; C2-C15-N18-C19 150°", "energy_above_the_lowest_kcal_per_mol": 0.00}
{"conformer": "2", "shape": "O1-C2-O3-C4 -4°; C2-O3-C4-C5 52°; O3-C4-C5-F6 46°; O1-C2-C15-F16 -3°; C2-C15-N18-C19 146°", "energy_above_the_lowest_kcal_per_mol": 0.35}
{"conformer": "3", "shape": "O1-C2-O3-C4 2°; C2-O3-C4-C5 -50°; O3-C4-C5-F6 -47°; O1-C2-C15-F16 6°; C2-C15-N18-C19 -92°", "energy_above_the_lowest_kcal_per_mol": 1.83}
{"conformer": "4", "shape": "O1-C2-O3-C4 -6°; C2-O3-C4-C5 -176°; O3-C4-C5-F6 58°; O1-C2-C15-F16 -119°; C2-C15-N18-C19 146°", "energy_above_the_lowest_kcal_per_mol": 1.91}
{"conformer": "5", "shape": "O1-C2-O3-C4 -2°; C2-O3-C4-C5 53°; O3-C4-C5-F6 48°; O1-C2-C15-F16 172°; C2-C15-N18-C19 139°", "energy_above_the_lowest_kcal_per_mol": 2.53}